Computed conformers of C=CC[C@H]1COC(=O)[C@H]1c1ccc(F)cc1 (isolated molecules, atoms numbered as in the SMILES, hydrogens last, from a machine-learned potential, ±0.4 kJ/mol)

{"conformer": "1", "shape": "C1-C2-C3-C4 -115°; C2-C3-C4-C5 69°; C7-C9-C10-C11 -159°", "energy_above_the_lowest_kj_per_mol": 0.0}
{"conformer": "2", "shape": "C1-C2-C3-C4 -115°; C2-C3-C4-C5 63°; C7-C9-C10-C11 -150°", "energy_above_the_lowest_kj_per_mol": 2.4}
{"conformer": "3", "shape": "C1-C2-C3-C4 126°; C2-C3-C4-C5 168°; C7-C9-C10-C11 36°", "energy_above_the_lowest_kj_per_mol": 2.6}
{"conformer": "4", "shape": "C1-C2-C3-C4 112°; C2-C3-C4-C5 69°; C7-C9-C10-C11 -158°", "energy_above_the_lowest_kj_per_mol": 3.8}
{"conformer": "5", "shape": "C1-C2-C3-C4 6°; C2-C3-C4-C5 72°; C7-C9-C10-C11 -159°", "energy_above_the_lowest_kj_per_mol": 3.9}